Computed conformers (gas phase, atoms numbered as in the SMILES, hydrogens last, from a machine-learned potential, ±0.4 kJ/mol)

CC(C)(C)[C@@H]1C[C@H]1/C=C/C1CC1:

{"conformer": "1", "shape": "C1-C2-C5-C6 -84°; C6-C7-C8-C9 -145°; C8-C9-C10-C11 147°", "delta_e_kj_per_mol": 0.0}
{"conformer": "2", "shape": "C1-C2-C5-C6 158°; C6-C7-C8-C9 -147°; C8-C9-C10-C11 92°", "delta_e_kj_per_mol": 3.7}
{"conformer": "3", "shape": "C1-C2-C5-C6 -80°; C6-C7-C8-C9 96°; C8-C9-C10-C11 145°", "delta_e_kj_per_mol": 4.1}
{"conformer": "4", "shape": "C1-C2-C5-C6 36°; C6-C7-C8-C9 94°; C8-C9-C10-C11 20°", "delta_e_kj_per_mol": 9.0}
{"conformer": "5", "shape": "C1-C2-C5-C6 -90°; C6-C7-C8-C9 -21°; C8-C9-C10-C11 38°", "delta_e_kj_per_mol": 11.6}

CC(C)(C)[C@@H]1C[C@H]1/C=C\C1CC1:

{"conformer": "1", "shape": "C1-C2-C5-C6 32°; C6-C7-C8-C9 -148°; C8-C9-C10-C11 146°", "delta_e_kj_per_mol": 0.0}
{"conformer": "2", "shape": "C1-C2-C5-C6 -83°; C6-C7-C8-C9 -148°; C8-C9-C10-C11 -124°", "delta_e_kj_per_mol": 4.6}
{"conformer": "3", "shape": "C1-C2-C5-C6 155°; C6-C7-C8-C9 -148°; C8-C9-C10-C11 -53°", "delta_e_kj_per_mol": 4.8}
{"conformer": "4", "shape": "C1-C2-C5-C6 -84°; C6-C7-C8-C9 -53°; C8-C9-C10-C11 142°", "delta_e_kj_per_mol": 6.4}

COc1c(Cl)cc2cnc(N(C)[C@@H]3COCS3)c(S)c2c1C(=O)O:

{"conformer": "1", "shape": "C1-O2-C3-C4 81°; N9-C10-N11-C12 -25°; C10-N11-C13-C14 -84°; C10-C18-S19-H38 -21°; C20-C21-C22-O23 64°", "delta_e_kj_per_mol": 0.0}
{"conformer": "2", "shape": "C1-O2-C3-C4 -86°; N9-C10-N11-C12 22°; C10-N11-C13-C14 -152°; C10-C18-S19-H38 24°; C20-C21-C22-O23 116°", "delta_e_kj_per_mol": 4.1}
{"conformer": "3", "shape": "C1-O2-C3-C4 -84°; N9-C10-N11-C12 94°; C10-N11-C13-C14 -52°; C10-C18-S19-H38 -15°; C20-C21-C22-O23 91°", "delta_e_kj_per_mol": 5.1}
{"conformer": "4", "shape": "C1-O2-C3-C4 -82°; N9-C10-N11-C12 16°; C10-N11-C13-C14 -139°; C10-C18-S19-H38 -111°; C20-C21-C22-O23 -65°", "delta_e_kj_per_mol": 10.7}
{"conformer": "5", "shape": "C1-O2-C3-C4 -84°; N9-C10-N11-C12 -46°; C10-N11-C13-C14 55°; C10-C18-S19-H38 -11°; C20-C21-C22-O23 91°", "delta_e_kj_per_mol": 14.4}

O=C(c1ccccc1)c1cncc2ccccc12:

{"conformer": "1", "shape": "O1-C2-C3-C4 23°; O1-C2-C9-C10 -137°", "delta_e_kj_per_mol": 0.0}
{"conformer": "2", "shape": "O1-C2-C3-C4 -160°; O1-C2-C9-C10 53°", "delta_e_kj_per_mol": 3.8}

C#C/C=C/C=N/CCO:

{"conformer": "1", "shape": "C3-C4-C5-N6 180°; C5-N6-C7-C8 -132°; N6-C7-C8-O9 -58°; C7-C8-O9-H18 46°", "delta_e_kj_per_mol": 0.0}
{"conformer": "2", "shape": "C3-C4-C5-N6 180°; C5-N6-C7-C8 107°; N6-C7-C8-O9 -71°; C7-C8-O9-H18 164°", "delta_e_kj_per_mol": 6.9}
{"conformer": "3", "shape": "C3-C4-C5-N6 180°; C5-N6-C7-C8 -121°; N6-C7-C8-O9 -178°; C7-C8-O9-H18 70°", "delta_e_kj_per_mol": 9.8}
{"conformer": "4", "shape": "C3-C4-C5-N6 -6°; C5-N6-C7-C8 130°; N6-C7-C8-O9 59°; C7-C8-O9-H18 -47°", "delta_e_kj_per_mol": 10.0}
{"conformer": "5", "shape": "C3-C4-C5-N6 -180°; C5-N6-C7-C8 -180°; N6-C7-C8-O9 180°; C7-C8-O9-H18 -180°", "delta_e_kj_per_mol": 14.9}

C#C/C=C/C=N\CCO:

{"conformer": "1", "shape": "C3-C4-C5-N6 -180°; C5-N6-C7-C8 169°; N6-C7-C8-O9 56°; C7-C8-O9-H18 -50°; hydrogen bond O9-H···N6 2.27 Å", "delta_e_kj_per_mol": 0.0}
{"conformer": "2", "shape": "C3-C4-C5-N6 177°; C5-N6-C7-C8 96°; N6-C7-C8-O9 -72°; C7-C8-O9-H18 166°", "delta_e_kj_per_mol": 8.5}
{"conformer": "3", "shape": "C3-C4-C5-N6 180°; C5-N6-C7-C8 -179°; N6-C7-C8-O9 180°; C7-C8-O9-H18 179°", "delta_e_kj_per_mol": 10.4}
{"conformer": "4", "shape": "C3-C4-C5-N6 -179°; C5-N6-C7-C8 -177°; N6-C7-C8-O9 179°; C7-C8-O9-H18 71°", "delta_e_kj_per_mol": 11.9}